A molecule relaxed and distorted, computed positions (pm). Atoms in the order of the SMILES, hydrogens last

# C/N=C(/CB(O)O)B(O)O

Relaxed:
atom x y z
C1 -47.2 228.1 -47.8
N2 -16.7 111.0 32.2
C3 4.6 -0.9 -26.5
C4 41.2 -122.6 55.3
B5 40.1 -109.9 213.6
O6 16.3 6.2 278.6
O7 65.1 -224.2 284.1
B8 -4.2 -22.8 -183.9
O9 -122.3 -43.9 -248.9
O10 111.0 -26.1 -255.1
H11 27.1 304.9 -27.2
H12 -48.6 209.4 -155.6
H13 -144.2 267.6 -17.7
H14 -23.0 -206.3 25.6
H15 141.1 -154.6 23.6
H16 0.0 75.1 211.1
H17 63.4 -207.0 378.5
H18 -199.1 -39.9 -192.0
H19 95.7 -44.3 -348.1

123 zJ higher:
atom x y z
C1 -50.4 231.0 -49.0
N2 -28.0 109.1 28.7
C3 3.8 -2.9 -24.9
C4 43.6 -123.3 49.8
B5 45.9 -114.4 210.2
O6 16.5 1.7 277.8
O7 57.2 -221.4 284.0
B8 -4.0 -20.0 -183.9
O9 -122.6 -38.0 -249.6
O10 112.7 -32.1 -254.8
H11 22.3 303.0 -28.8
H12 -47.8 206.2 -153.0
H13 -145.3 262.2 -8.4
H14 -22.5 -208.6 19.2
H15 137.9 -151.5 26.2
H16 2.0 74.9 210.1
H17 61.1 -200.1 375.4
H18 -197.0 -42.7 -194.6
H19 101.1 -48.3 -343.1